Geometry, computed (isolated molecules, Å, at the energy minimum)

23
C11H9F2N
H 0.1242 1.2389 -1.8118
C -1.6793 -1.3816 -0.6447
C -2.6068 -1.4900 -1.6708
H -1.7309 -2.0598 0.1954
H 3.1666 2.2812 1.6029
C -1.5834 0.4023 -2.7797
N 0.9260 0.8587 0.7327
C -2.5424 -0.5908 -2.7206
C -0.6880 -0.3954 -0.6694
F -3.4408 -0.6873 -3.7144
H -3.3777 -2.2458 -1.6597
H 0.6602 1.7627 0.3853
C 0.2915 -0.3140 0.4108
C 1.7818 0.6580 1.7865
C -0.6536 0.4896 -1.7507
H 2.2970 -1.1487 2.8961
C 0.7831 -1.2898 1.2536
C 1.7192 -0.6738 2.1218
H 3.2496 1.3666 3.1256
H -1.5604 1.0764 -3.6228
H 0.5210 -2.3331 1.2205
C 2.5832 1.7569 2.3600
F 1.7600 2.7188 2.9535

Structure: FCc1ccc(-c2ccc(F)cc2)[nH]1

13
C5H5BrFN
C 0.3218 -0.1553 -1.8123
H 0.0699 -0.6009 2.4731
C -0.9791 -0.2991 -1.4061
C 0.2221 0.0481 0.4389
H 1.5516 0.2878 2.0557
N -1.0407 -0.1914 -0.0491
C 1.0818 0.0704 -0.6327
H -1.8889 -0.1905 0.4873
C 0.4804 0.2177 1.8822
H 2.1447 0.2291 -0.5734
Br -2.5234 -0.5964 -2.4007
H 0.6732 -0.2058 -2.8265
F -0.1132 1.3863 2.3636

Structure: FCc1ccc(Br)[nH]1

16
C6H6F3N
F 0.5729 -2.9962 -0.8736
H -0.8647 -2.3375 -2.0892
H 0.1172 2.4454 -1.0092
H -0.5298 0.3185 -2.5768
N 0.1013 -0.4213 0.5335
H 0.1329 -1.0269 1.3342
C 0.6645 1.6472 1.7972
F -0.3511 1.5644 2.7491
C 0.0497 1.4139 -0.7101
C -0.2895 0.3065 -1.5278
H 1.5556 1.2194 2.2563
C 0.2814 0.9349 0.5591
F -1.4875 -2.7379 -0.2347
H 0.8386 2.6979 1.5788
C -0.5335 -2.2195 -1.0604
C -0.2583 -0.8088 -0.7263

Structure: FCc1ccc(C(F)F)[nH]1

18
C7H8FNO
N 0.2697 0.4378 0.2780
C -0.4003 -0.0890 -0.7867
H 2.1093 -0.8808 -1.6465
C -1.5429 -0.6934 -0.3149
C 0.1626 0.0167 -2.1417
C 0.0514 0.6572 2.7510
H -2.2796 -1.2003 -0.9136
F 1.2055 -0.0213 3.1524
C -1.5480 -0.5277 1.0949
H -2.2920 -0.8826 1.7874
H -0.5570 0.0337 -2.9509
H -0.7158 0.4819 3.5017
H 0.3088 1.7165 2.7368
O 1.2365 0.9554 -2.2768
H 1.7787 -0.7316 -3.4522
C -0.4195 0.1817 1.4358
H 1.1089 0.9837 0.1875
C 1.5240 -0.4381 -2.4423

Structure: FCc1ccc([C@@H]2CO2)[nH]1

17
C6H5F4NO
C -1.4009 0.0987 -0.0443
C 0.3214 -0.2611 -1.4706
H -1.7862 -0.8088 -1.9878
O 2.0532 0.7401 0.0202
F 2.4124 -0.8772 1.5106
H -2.6927 -0.2813 1.6221
H -3.4770 -0.2513 0.0269
C -2.7034 0.1996 0.6440
F -3.0462 1.5343 0.8652
H -0.1517 0.9997 1.4244
C 2.8993 -0.2259 0.4559
N -0.2338 0.5208 0.5459
C 0.7920 0.3133 -0.3237
F 3.1615 -1.1277 -0.4828
F 4.0246 0.3645 0.8038
C -1.0829 -0.3951 -1.2860
H 0.9103 -0.5425 -2.3240

Structure: FCc1ccc(OC(F)(F)F)[nH]1

30
C16H12FN
C -0.4987 0.3632 1.1940
H 1.1785 -3.5641 -4.9421
H 1.6267 2.0193 0.8198
H 1.9660 4.2578 1.8195
C 0.8731 -3.0966 -4.0171
H -1.7260 -0.7871 2.5953
C -1.2077 -0.7293 1.6536
H 0.5828 0.6204 -0.5992
C 0.8162 -1.7117 -3.9170
F 0.3473 5.3750 3.4903
C -1.1882 2.2078 2.6973
H -1.6956 3.8726 3.9741
H -0.0920 -3.8896 -0.8652
C 0.0846 -1.8853 -1.6121
H -2.0836 1.6498 2.9316
C -0.9848 3.4507 3.2795
H 0.3448 -0.0326 -2.6829
H -1.5440 -2.7316 0.7256
C -1.0946 -1.7545 0.6847
C 0.1500 4.1656 2.9390
C 0.4200 -1.1115 -2.7279
H 1.0684 -1.0954 -4.7684
C -0.2643 1.6730 1.7930
N 0.0277 0.0149 -0.0235
C 0.1470 -3.2785 -1.7244
C 0.8750 2.4229 1.4852
C -0.3245 -1.2692 -0.3544
H 0.5773 -4.9545 -2.9822
C 1.0866 3.6750 2.0497
C 0.5318 -3.8767 -2.9157

Structure: Fc1ccc(-c2ccc(-c3ccccc3)[nH]2)cc1